Bond lengths and angles, computed (gas phase, atoms numbered as in the SMILES, hydrogens last):

C=C[C@H](O/C=C\c1ccc(N)cc1)C(C)=O

bond	length (Å)
C1=C2	1.330
C2-C3	1.498
C3-O4	1.414
O4-C5	1.366
C5=C6	1.339
C6-C7	1.460
C7:C8	1.402
C8:C9	1.386
C9:C10	1.396
C10-N11	1.396
C10:C12	1.396
C12:C13	1.385
C3-C14	1.535
C14-C15	1.501
C14=O16	1.209
C13:C7	1.400
C1-H17	1.080
C1-H18	1.080
C2-H19	1.083
C3-H20	1.095
C5-H21	1.084
C6-H22	1.082
C8-H23	1.078
C9-H24	1.083
N11-H25	1.006
N11-H26	1.006
C12-H27	1.082
C13-H28	1.083
C15-H29	1.091
C15-H30	1.085
C15-H31	1.090

angle	value (degrees)
C1-C2-C3	124.3
C2-C3-O4	109.7
C2-C3-C14	108.1
O4-C3-C14	111.7
C3-O4-C5	113.8
O4-C5-C6	123.5
C5-C6-C7	129.5
C6-C7-C8	124.4
C6-C7-C13	118.3
C8-C7-C13	117.3
C7-C8-C9	121.1
C8-C9-C10	121.0
C9-C10-N11	120.7
C9-C10-C12	118.4

COC(=O)c1cscc1C(C)=O

bond	length (Å)
C1-O2	1.433
O2-C3	1.343
C3=O4	1.207
C3-C5	1.476
C5:C6	1.371
C6:S7	1.702
S7:C8	1.706
C8:C9	1.368
C9-C10	1.498
C10-C11	1.507
C10=O12	1.213
C9:C5	1.434
C1-H13	1.083
C1-H14	1.086
C1-H15	1.087
C6-H16	1.076
C8-H17	1.077
C11-H18	1.087
C11-H19	1.087
C11-H20	1.087

angle	value (degrees)
C1-O2-C3	114.1
O2-C3-O4	123.4
O2-C3-C5	112.0
O4-C3-C5	124.5
C3-C5-C6	122.5
C3-C5-C9	124.8
C6-C5-C9	112.3
C5-C6-S7	111.9
C6-S7-C8	92.0
S7-C8-C9	112.4
C8-C9-C10	118.5
C8-C9-C5	111.3
C10-C9-C5	130.0
C9-C10-C11	119.8

C=Cc1[nH]ncc1C

bond	length (Å)
C1=C2	1.338
C2-C3	1.450
C3:N4	1.360
N4:N5	1.338
N5:C6	1.331
C6:C7	1.406
C7-C8	1.492
C7:C3	1.390
C1-H9	1.079
C1-H10	1.079
C2-H11	1.085
N4-H12	1.003
C6-H13	1.077
C8-H14	1.090
C8-H15	1.088
C8-H16	1.091

angle	value (degrees)
C1-C2-C3	125.9
C2-C3-N4	120.6
C2-C3-C7	133.8
N4-C3-C7	105.6
C3-N4-N5	113.9
N4-N5-C6	103.8
N5-C6-C7	112.6
C6-C7-C8	127.0
C6-C7-C3	104.2
C8-C7-C3	128.8

CP(C)c1cccs1

bond	length (Å)
C1-P2	1.838
P2-C3	1.839
P2-C4	1.811
C4:C5	1.373
C5:C6	1.421
C6:C7	1.366
C7:S8	1.710
S8:C4	1.727
C1-H9	1.090
C1-H10	1.090
C1-H11	1.089
C3-H12	1.090
C3-H13	1.090
C3-H14	1.089
C5-H15	1.080
C6-H16	1.079
C7-H17	1.077

angle	value (degrees)
C1-P2-C3	98.9
C1-P2-C4	100.6
C3-P2-C4	100.6
P2-C4-C5	124.9
P2-C4-S8	125.1
C5-C4-S8	110.0
C4-C5-C6	113.6
C5-C6-C7	112.2
C6-C7-S8	111.6
C7-S8-C4	92.6

NC(=O)c1c(CNC2CCCCC2)noc1O[C@H](Cl)S(N)(=O)=O

bond	length (Å)
N1-C2	1.345
C2=O3	1.228
C2-C4	1.478
C4:C5	1.430
C5-C6	1.494
C6-N7	1.462
N7-C8	1.467
C8-C9	1.528
C9-C10	1.527
C10-C11	1.524
C11-C12	1.524
C12-C13	1.525
C5:N14	1.309
N14:O15	1.406
O15:C16	1.329
C16-O17	1.334
O17-C18	1.417
C18-Cl19	1.746
C18-S20	1.821
S20-N21	1.601
S20=O22	1.421
S20=O23	1.427
C16:C4	1.360
C13-C8	1.523
N1-H24	1.020
N1-H25	1.004
C6-H26	1.092
C6-H27	1.092
N7-H28	1.015
C8-H29	1.097
C9-H30	1.096
C9-H31	1.091
C10-H32	1.090
C10-H33	1.094
C11-H34	1.094
C11-H35	1.090
C12-H36	1.094
C12-H37	1.090
C13-H38	1.096
C13-H39	1.091
C18-H40	1.088
N21-H41	1.009
N21-H42	1.025

angle	value (degrees)
N1-C2-O3	122.9
N1-C2-C4	115.2
O3-C2-C4	121.9
C2-C4-C5	131.9
C2-C4-C16	125.7
C5-C4-C16	102.1
C4-C5-C6	130.0
C4-C5-N14	112.1
C6-C5-N14	117.8
C5-C6-N7	110.8
C6-N7-C8	114.0
N7-C8-C9	114.5
N7-C8-C13	108.8
C9-C8-C13	110.4

C#C/C=C\N(C)CC(=O)OC

bond	length (Å)
C1#C2	1.210
C2-C3	1.420
C3=C4	1.353
C4-N5	1.369
N5-C6	1.451
N5-C7	1.436
C7-C8	1.518
C8=O9	1.202
C8-O10	1.339
O10-C11	1.432
C1-H12	1.061
C3-H13	1.080
C4-H14	1.082
C6-H15	1.087
C6-H16	1.092
C6-H17	1.089
C7-H18	1.091
C7-H19	1.086
C11-H20	1.087
C11-H21	1.084
C11-H22	1.087

angle	value (degrees)
C1-C2-C3	176.5
C2-C3-C4	128.5
C3-C4-N5	130.9
C4-N5-C6	117.6
C4-N5-C7	120.6
C6-N5-C7	115.8
N5-C7-C8	113.3
C7-C8-O9	125.1
C7-C8-O10	110.4
O9-C8-O10	124.4
C8-O10-C11	114.3